# Calculated electron affinities of radicals (isolated molecules, 298.15 K, ±0.6 kcal/mol)

| radical | anion | electron affinity (kcal/mol) |
| --- | --- | --- |
| [CH2]C(=O)c1cnccc1Cl | [CH2-]C(=O)c1cnccc1Cl | 54.0 |
| [CH2]C(=O)c1cnccc1Cc1ccccc1 | [CH2-]C(=O)c1cnccc1Cc1ccccc1 | 56.8 |